**Effects of one substituent (calculated, gas phase, 298.15 K, from a machine-learned potential, ±0.5 kcal/mol)**

Bond dissociation enthalpy

| substituent | molecule | product | bond dissociation enthalpy (kcal/mol) |
| --- | --- | --- | --- |
| hydroxymethyl | COC(O)(CO)CS | [CH3] + [O]C(O)(CO)CS | 84.4 |
| H | COC(O)CS | [CH3] + [O]C(O)CS | 86.2 |
| carboxymethyl | COC(O)(CS)CC(=O)O | [CH3] + [O]C(O)(CS)CC(=O)O | 86.4 |
| acetamido | COC(O)(CS)NC(C)=O | [CH3] + CC(=O)NC([O])(O)CS | 87.7 |
| trifluoromethyl | COC(O)(CS)C(F)(F)F | [CH3] + [O]C(O)(CS)C(F)(F)F | 87.9 |

Deprotonation enthalpy

| substituent | molecule | product | deprotonation enthalpy (kcal/mol) |
| --- | --- | --- | --- |
| 2-hydroxyethyl | O=C(CCCO)NO | O=C(CCCO)[N-]O | 333.2 |
| trifluoromethoxy | O=C(COC(F)(F)F)NO | O=C(COC(F)(F)F)[N-]O | 335.5 |
| bromo | O=C(CBr)NO | O=C(CBr)[N-]O | 337.5 |
| oxiranyl | O=C(CC1CO1)NO | O=C(CC1CO1)[N-]O | 339.8 |
| methoxy | COCC(=O)NO | COCC(=O)[N-]O | 342.2 |

Proton affinity

| substituent | molecule | product | proton affinity (kcal/mol) |
| --- | --- | --- | --- |
| nitro | N#Cc1nccc([N+](=O)[O-])n1 | N#Cc1nccc([N+](=O)[O-])[nH+]1 | 186.7 |
| methylsulfonyl | CS(=O)(=O)c1ccnc(C#N)n1 | CS(=O)(=O)c1ccnc(C#N)[nH+]1 | 194.1 |
| mercapto | N#Cc1nccc(S)n1 | N#Cc1nccc(S)[nH+]1 | 198.9 |
| acetoxy | CC(=O)Oc1ccnc(C#N)n1 | CC(=O)Oc1ccnc(C#N)[nH+]1 | 204.8 |
| amino | N#Cc1nccc(N)n1 | N#Cc1nccc(N)[nH+]1 | 205.3 |